Heats of reaction (calculated, gas phase, 298.15 K, ±2 kJ/mol):

{"reaction": "C=CC1CC1Cl + 1,3-butadiene (C=CC=C) = ClC1CC1C1CC=CCC1", "delta_h_kj_per_mol": -167.8, "gibbs_energy_of_reaction_kj_per_mol": -106.6}
{"reaction": "C=CC1CC1Cl + hydrogen ([H][H]) = C=CCC(C)Cl", "delta_h_kj_per_mol": -165.4, "gibbs_energy_of_reaction_kj_per_mol": -132.1}
{"reaction": "C=CC1CC1Cl + hydrogen ([H][H]) = CCC1CC1Cl", "delta_h_kj_per_mol": -126.8, "gibbs_energy_of_reaction_kj_per_mol": -90.7}
{"reaction": "C=CC1CC1Cl + water (O) = C=CC1CC1O + hydrogen chloride (Cl)", "delta_h_kj_per_mol": 17.1, "gibbs_energy_of_reaction_kj_per_mol": 19.8}
{"reaction": "C=CC1CC1N + bromine (BrBr) = NC1CC1C(Br)CBr", "delta_h_kj_per_mol": -127.0, "gibbs_energy_of_reaction_kj_per_mol": -78.8}
{"reaction": "C=CC1CC1N + hydrogen bromide (Br) = CC(Br)C1CC1N", "delta_h_kj_per_mol": -81.0, "gibbs_energy_of_reaction_kj_per_mol": -36.8}
{"reaction": "C=CC1CC1N + hydrogen chloride (Cl) = NC1CC1CCCl", "delta_h_kj_per_mol": -60.9, "gibbs_energy_of_reaction_kj_per_mol": -16.8}
{"reaction": "C=CC1CC1N + hydrogen bromide (Br) = NC1CC1CCBr", "delta_h_kj_per_mol": -70.5, "gibbs_energy_of_reaction_kj_per_mol": -26.0}
{"reaction": "C=CC1CC1P(C)C + bromine (BrBr) = CP(C)C1CC1C(Br)CBr", "delta_h_kj_per_mol": -124.6, "gibbs_energy_of_reaction_kj_per_mol": -75.5}
{"reaction": "C=CC1CC1P(C)C + hydrogen ([H][H]) = CCC1CC1P(C)C", "delta_h_kj_per_mol": -126.5, "gibbs_energy_of_reaction_kj_per_mol": -90.9}
{"reaction": "C=CC1CC1P(C)C + hydrogen bromide (Br) = CP(C)C1CC1CCBr", "delta_h_kj_per_mol": -73.4, "gibbs_energy_of_reaction_kj_per_mol": -27.6}
{"reaction": "C=CC1CC1P(C)C + hydrogen bromide (Br) = CC(Br)C1CC1P(C)C", "delta_h_kj_per_mol": -83.8, "gibbs_energy_of_reaction_kj_per_mol": -39.2}
{"reaction": "C=CC1CC1S(C)(=O)=O + chlorine (ClCl) = C=CC1C(Cl)C1S(C)(=O)=O + hydrogen chloride (Cl)", "delta_h_kj_per_mol": -112.3, "gibbs_energy_of_reaction_kj_per_mol": -110.0}
{"reaction": "C=CC1CC1S(C)(=O)=O + bromine (BrBr) = CS(=O)(=O)C1CC1C(Br)CBr", "delta_h_kj_per_mol": -124.9, "gibbs_energy_of_reaction_kj_per_mol": -75.9}
{"reaction": "C=CC1CC1S(C)(=O)=O + hydrogen chloride (Cl) = CS(=O)(=O)C1CC1CCCl", "delta_h_kj_per_mol": -65.6, "gibbs_energy_of_reaction_kj_per_mol": -19.1}
{"reaction": "C=CC1CC1S(C)(=O)=O + 1,3-butadiene (C=CC=C) = CS(=O)(=O)C1CC1C1CC=CCC1", "delta_h_kj_per_mol": -171.0, "gibbs_energy_of_reaction_kj_per_mol": -108.8}
{"reaction": "C=CC1CC1SC + hydrogen ([H][H]) = CCC1CC1SC", "delta_h_kj_per_mol": -124.9, "gibbs_energy_of_reaction_kj_per_mol": -90.0}
{"reaction": "C=CC1CC1SC + hydrogen ([H][H]) = C=CCC(C)SC", "delta_h_kj_per_mol": -145.2, "gibbs_energy_of_reaction_kj_per_mol": -114.2}
{"reaction": "C=CC1CC1SC + hydrogen chloride (Cl) = CSC1CC1C(C)Cl", "delta_h_kj_per_mol": -74.5, "gibbs_energy_of_reaction_kj_per_mol": -30.8}
{"reaction": "C=CC1CC1SC + methane (C) = ethylene (C=C) + CSC1CC1C", "delta_h_kj_per_mol": 24.6, "gibbs_energy_of_reaction_kj_per_mol": 19.8}
{"reaction": "C=CC1CC1[SiH3] + hydrogen ([H][H]) = C=CCC(C)[SiH3]", "delta_h_kj_per_mol": -137.4, "gibbs_energy_of_reaction_kj_per_mol": -105.6}
{"reaction": "C=CC1CC1[SiH3] + chlorine (ClCl) = C=CC1(Cl)CC1[SiH3] + hydrogen chloride (Cl)", "delta_h_kj_per_mol": -119.5, "gibbs_energy_of_reaction_kj_per_mol": -116.7}
{"reaction": "C=CC1CC1[SiH3] + water (O) = OCCC1CC1[SiH3]", "delta_h_kj_per_mol": -37.2, "gibbs_energy_of_reaction_kj_per_mol": 9.4}
{"reaction": "C=CC1CC1[SiH3] + hydrogen ([H][H]) = C=CC(C)C[SiH3]", "delta_h_kj_per_mol": -146.1, "gibbs_energy_of_reaction_kj_per_mol": -113.3}
{"reaction": "C=CCC1CC1S + water (O) = OCCCC1CC1S", "delta_h_kj_per_mol": -32.7, "gibbs_energy_of_reaction_kj_per_mol": 10.8}
{"reaction": "C=CCC1CC1S + chlorine (ClCl) = C=CCC1(Cl)CC1S + hydrogen chloride (Cl)", "delta_h_kj_per_mol": -121.4, "gibbs_energy_of_reaction_kj_per_mol": -116.8}
{"reaction": "C=CCC1CC1S + hydrogen bromide (Br) = CC(Br)CC1CC1S", "delta_h_kj_per_mol": -83.2, "gibbs_energy_of_reaction_kj_per_mol": -38.0}
{"reaction": "C=CCC1CC1S + hydrogen chloride (Cl) = SC1CC1CCCCl", "delta_h_kj_per_mol": -61.4, "gibbs_energy_of_reaction_kj_per_mol": -18.0}
{"reaction": "CC#CC1CC1N + chlorine (ClCl) = NC1CC1C#CCCl + hydrogen chloride (Cl)", "delta_h_kj_per_mol": -103.5, "gibbs_energy_of_reaction_kj_per_mol": -100.3}
{"reaction": "CC#CC1CC1N + hydrogen ([H][H]) = CC#CCCCN", "delta_h_kj_per_mol": -138.8, "gibbs_energy_of_reaction_kj_per_mol": -105.9}
{"reaction": "CC#CC1CC1N + hydrogen ([H][H]) = CC=CC1CC1N", "delta_h_kj_per_mol": -160.1, "gibbs_energy_of_reaction_kj_per_mol": -119.5}
{"reaction": "CC#CC1CC1N + methane (C) = propyne (C#CC) + CC1CC1N", "delta_h_kj_per_mol": 28.0, "gibbs_energy_of_reaction_kj_per_mol": 27.5}